**Bonds broken and formed (computed, gas phase, 298.15 K, bond dissociation enthalpies in kJ/mol, from a machine-learned potential, ±2 kJ/mol)**

C=CCCC(CC(C)(C)C)OC + hydrogen sulfide (S) -> C=CCS + COC(C)CC(C)(C)C: ΔH 14 kJ/mol
  broken: C-C in C=CCCC(CC(C)(C)C)OC 313, S-H in hydrogen sulfide (S) 380
  formed: C-S in C=CCS 253, C-H in COC(C)CC(C)(C)C 426

C=CCCC(CC)CCN + hydrogen ([H][H]) -> C=CCCC(CC)CC + ammonia (N): ΔH -82 kJ/mol
  broken: C-N in C=CCCC(CC)CCN 354, H-H in hydrogen ([H][H]) 435
  formed: C-H in C=CCCC(CC)CC 422, N-H in ammonia (N) 449

C=CCCC(CN)CC(N)=O + methane (C) -> CCC(CN)CC(N)=O + propene (C=CC): ΔH 14 kJ/mol
  broken: C-C in C=CCCC(CN)CC(N)=O 312, C-H in methane (C) 438
  formed: C-C in CCC(CN)CC(N)=O 370, C-H in propene (C=CC) 366